Vibrations (computed, isolated molecules, harmonic)

C=C(C)N1C[C@H]1F, C5H8FN

Frequencies (harmonic, cm-1): 88, 168, 179, 234, 371, 411, 465, 531, 543, 731, 785, 844, 864, 939, 967, 1019, 1062, 1074, 1087, 1131, 1166, 1192, 1275, 1345, 1412, 1427, 1445, 1486, 1499, 1502, 1704, 3042, 3106, 3127, 3146, 3166, 3171, 3233, 3259
Zero-point energy: 77.5 kcal/mol
Entropy at 298.15 K (vibrations below 60 cm^-1 counted as 60): 347.9 J/(mol K)
Rotational constants (GHz): 4.968, 1.954, 1.492

C=C(C)N1C[C@H]1N, C5H10N2

Frequencies (harmonic, cm-1): 88, 163, 183, 215, 278, 370, 402, 453, 527, 549, 709, 771, 831, 858, 897, 908, 949, 989, 1030, 1072, 1085, 1112, 1144, 1184, 1281, 1289, 1342, 1413, 1442, 1456, 1485, 1499, 1515, 1667, 1696, 3036, 3100, 3121, 3141, 3146, 3163, 3213, 3254, 3507, 3594
Zero-point energy: 93.1 kcal/mol
Entropy at 298.15 K (vibrations below 60 cm^-1 counted as 60): 356.1 J/(mol K)
Rotational constants (GHz): 4.911, 1.968, 1.507

C=C(C)N1C[C@H]1c1ccccc1, C11H13N

Frequencies (harmonic, cm-1): 37, 69, 77, 154, 178, 191, 261, 339, 362, 405, 411, 514, 540, 557, 589, 627, 710, 720, 755, 778, 801, 859, 861, 910, 932, 943, 981, 990, 1006, 1009, 1018, 1048, 1056, 1074, 1091, 1108, 1129, 1171, 1173, 1194, 1221, 1255, 1319, 1341, 1355, 1413, 1434, 1443, 1484, 1486, 1499, 1507, 1536, 1633, 1656, 1698, 3039, 3103, 3116, 3125, 3143, 3164, 3169, 3181, 3190, 3198, 3207, 3214, 3255
Zero-point energy: 133.0 kcal/mol
Entropy at 298.15 K (vibrations below 60 cm^-1 counted as 60): 432.4 J/(mol K)
Rotational constants (GHz): 2.439, 0.481, 0.477

C=C(C)N1C[C@H]1c1ccco1, C9H11NO

Frequencies (harmonic, cm-1): 45, 72, 81, 156, 178, 196, 274, 358, 400, 411, 541, 548, 610, 660, 694, 730, 746, 784, 829, 861, 880, 898, 907, 930, 959, 998, 1012, 1026, 1055, 1075, 1089, 1110, 1128, 1164, 1176, 1234, 1236, 1260, 1338, 1397, 1418, 1443, 1456, 1485, 1498, 1505, 1552, 1650, 1699, 3040, 3103, 3123, 3135, 3143, 3164, 3225, 3256, 3261, 3276, 3293
Zero-point energy: 114.0 kcal/mol
Entropy at 298.15 K (vibrations below 60 cm^-1 counted as 60): 419.0 J/(mol K)
Rotational constants (GHz): 2.972, 0.602, 0.564

C=C[C@H]1CN1C#N, C5H6N2

Frequencies (harmonic, cm-1): 86, 153, 202, 300, 345, 437, 578, 603, 701, 738, 809, 895, 950, 988, 1011, 1045, 1107, 1130, 1179, 1236, 1305, 1323, 1367, 1478, 1511, 1697, 2275, 3140, 3153, 3169, 3182, 3244, 3251
Zero-point energy: 63.7 kcal/mol
Entropy at 298.15 K (vibrations below 60 cm^-1 counted as 60): 340.7 J/(mol K)
Rotational constants (GHz): 4.531, 2.147, 1.607